Calculated conformers of C[C@@]1(Br)CC[C@@H](S(=O)(=O)c2cncc(OC(F)(F)F)n2)C1 (gas phase, atoms numbered as in the SMILES, hydrogens last, machine-learned potential, ±0.4 kJ/mol)

{"conformer": "1", "shape": "C5-C6-S7-O8 -177°; C6-S7-C10-C11 132°; C13-C14-O15-C16 -178°; C14-O15-C16-F17 60°", "delta_e_kj_per_mol": 0.00}
{"conformer": "2", "shape": "C5-C6-S7-O8 -176°; C6-S7-C10-C11 137°; C13-C14-O15-C16 -176°; C14-O15-C16-F17 -63°", "delta_e_kj_per_mol": 0.05}
{"conformer": "3", "shape": "C5-C6-S7-O8 -70°; C6-S7-C10-C11 -134°; C13-C14-O15-C16 177°; C14-O15-C16-F17 63°", "delta_e_kj_per_mol": 0.43}
{"conformer": "4", "shape": "C5-C6-S7-O8 70°; C6-S7-C10-C11 117°; C13-C14-O15-C16 -178°; C14-O15-C16-F17 60°", "delta_e_kj_per_mol": 1.51}
{"conformer": "5", "shape": "C5-C6-S7-O8 -66°; C6-S7-C10-C11 -123°; C13-C14-O15-C16 174°; C14-O15-C16-F17 63°", "delta_e_kj_per_mol": 4.48}